Computed reaction enthalpies from bond strengths (gas phase, 298.15 K, bond dissociation enthalpies in kcal/mol, ±0.6 kcal/mol)

N#CN1CCOC([N+](=O)[O-])C1 + [H][H] → C#N + O=[N+]([O-])C1CNCCO1
Broken: C-N in N#CN1CCOC([N+](=O)[O-])C1 108.3, H-H in [H][H] 104.1
Formed: C-H in C#N 126.3, N-H in O=[N+]([O-])C1CNCCO1 96.3
ΔH = 212.4 - 222.6 = -10.2 kcal/mol

C#CCC=CC1CC1c1ccc(C)cc1 + C → C#CC + CC=CC1CC1c1ccc(C)cc1
Broken: C-C in C#CCC=CC1CC1c1ccc(C)cc1 108.4, C-H in C 104.7
Formed: C-C in C#CC 126.2, C-H in CC=CC1CC1c1ccc(C)cc1 85.1
ΔH = 213.1 - 211.3 = 1.8 kcal/mol